# Vibrations of CCC(=O)CCF, C5H9FO (calculated, isolated molecules, harmonic)

Frequencies (harmonic, cm-1): 36, 59, 109, 142, 207, 281, 338, 428, 467, 656, 721, 816, 850, 997, 1003, 1020, 1075, 1117, 1140, 1148, 1230, 1291, 1322, 1332, 1396, 1424, 1435, 1461, 1477, 1502, 1509, 1527, 1768, 3032, 3049, 3058, 3066, 3085, 3089, 3136, 3140, 3143
Zero-point energy: 353.4 kJ/mol
Entropy at 298.15 K (vibrations below 60 cm^-1 counted as 60): 380.5 J/(mol K)
Rotational constants (GHz): 8.433, 1.108, 1.004